Calculated conformers of C=C[C@H](S/C=C/C1CCC1)c1cccs1 (gas phase, atoms numbered as in the SMILES, hydrogens last, ±0.4 kJ/mol)

conformer	shape	relative energy (kJ/mol)
1	C1-C2-C3-S4 -112°; C2-C3-S4-C5 62°; C3-S4-C5-C6 139°; C5-C6-C7-C8 -124°; C2-C3-C11-C12 -118°	0.00
2	C1-C2-C3-S4 -111°; C2-C3-S4-C5 -175°; C3-S4-C5-C6 -135°; C5-C6-C7-C8 -132°; C2-C3-C11-C12 -111°	0.22
3	C1-C2-C3-S4 -114°; C2-C3-S4-C5 61°; C3-S4-C5-C6 140°; C5-C6-C7-C8 -122°; C2-C3-C11-C12 70°	0.98
4	C1-C2-C3-S4 10°; C2-C3-S4-C5 71°; C3-S4-C5-C6 140°; C5-C6-C7-C8 -125°; C2-C3-C11-C12 34°	4.15
5	C1-C2-C3-S4 8°; C2-C3-S4-C5 66°; C3-S4-C5-C6 -152°; C5-C6-C7-C8 -132°; C2-C3-C11-C12 -143°	4.65